Calculated positions (Å) and forces (eV/Å, ±0.009), a distorted molecule. Atoms in the order of the SMILES, hydrogens last

O=C(O)Cc1cccc(/C=C/S)c1

Energy above the relaxed shape: 1.48 eV

atom	x (Å)	y (Å)	z (Å)	Fx (eV/Å)	Fy (eV/Å)	Fz (eV/Å)
O1	-2.21	-2.54	0.88	-0.01	0.38	0.00
C2	-1.93	-1.68	1.69	-0.62	-1.18	0.02
O3	-2.86	-0.98	2.36	-0.35	0.22	-0.12
C4	-0.56	-1.33	2.11	-0.63	0.70	0.92
C5	-0.13	-0.19	1.29	1.54	4.85	-2.18
C6	-0.28	1.21	1.75	0.29	-3.67	-1.04
C7	0.10	2.23	0.95	1.40	2.79	-3.14
C8	0.70	2.06	-0.38	-2.57	-4.77	3.69
C9	0.77	0.68	-0.87	2.25	6.32	-2.18
C10	1.41	0.56	-2.26	-3.31	-5.70	2.79
C11	1.27	-0.66	-2.90	1.87	4.35	-0.64
S12	1.90	-0.91	-4.50	-0.03	-0.72	-0.57
C13	0.43	-0.28	-0.05	-2.07	-4.15	4.17
H14	-3.72	-1.23	2.01	0.19	0.00	0.04
H15	-0.60	-1.02	3.16	0.15	-0.18	-0.18
H16	0.06	-2.17	1.99	0.73	-0.94	-0.19
H17	-0.64	1.43	2.71	-0.59	0.04	1.14
H18	-0.08	3.30	1.27	0.36	-1.44	-0.20
H19	1.00	2.83	-0.97	0.79	2.44	-1.56
H20	1.76	1.40	-2.68	1.38	2.58	-1.50
H21	0.79	-1.49	-2.50	-0.85	-1.47	0.91
H22	2.36	0.32	-4.75	-0.05	0.11	0.23
H23	0.55	-1.30	-0.35	0.12	-0.56	-0.40